Effects of one substituent (computed, gas phase, 298.15 K, from a machine-learned potential, ±0.6 kcal/mol)

Bond dissociation enthalpy:

| substituent | molecule | product | bond dissociation enthalpy (kcal/mol) |
| --- | --- | --- | --- |
| cyano | N#Cc1cccc(C(=O)OC[N+](=O)[O-])c1 | N#Cc1[c]c(C(=O)OC[N+](=O)[O-])ccc1 + [H] | 115.7 |
| dimethylamino | CN(C)c1cccc(C(=O)OC[N+](=O)[O-])c1 | CN(C)c1[c]c(C(=O)OC[N+](=O)[O-])ccc1 + [H] | 112.7 |
| methyl | Cc1cccc(C(=O)OC[N+](=O)[O-])c1 | Cc1[c]c(C(=O)OC[N+](=O)[O-])ccc1 + [H] | 114.8 |
| methoxycarbonyl | COC(=O)c1cccc(C(=O)OC[N+](=O)[O-])c1 | COC(=O)c1[c]c(C(=O)OC[N+](=O)[O-])ccc1 + [H] | 114.8 |
| trifluoromethyl | O=C(OC[N+](=O)[O-])c1cccc(C(F)(F)F)c1 | O=C(OC[N+](=O)[O-])c1[c]c(C(F)(F)F)ccc1 + [H] | 115.3 |
| acetamido | CC(=O)Nc1cccc(C(=O)OC[N+](=O)[O-])c1 | CC(=O)Nc1[c]c(C(=O)OC[N+](=O)[O-])ccc1 + [H] | 114.4 |
| aminomethyl | NCc1cccc(C(=O)OC[N+](=O)[O-])c1 | NCc1[c]c(C(=O)OC[N+](=O)[O-])ccc1 + [H] | 114.7 |
| amino | Nc1cccc(C(=O)OC[N+](=O)[O-])c1 | Nc1[c]c(C(=O)OC[N+](=O)[O-])ccc1 + [H] | 114.5 |
| methoxy | COc1cccc(C(=O)OC[N+](=O)[O-])c1 | COc1[c]c(C(=O)OC[N+](=O)[O-])ccc1 + [H] | 114.1 |
| hydroxy | O=C(OC[N+](=O)[O-])c1cccc(O)c1 | O=C(OC[N+](=O)[O-])c1[c]c(O)ccc1 + [H] | 114.8 |
| tert-butyl | CC(C)(C)c1cccc(C(=O)OC[N+](=O)[O-])c1 | CC(C)(C)c1[c]c(C(=O)OC[N+](=O)[O-])ccc1 + [H] | 112.4 |
| H | O=C(OC[N+](=O)[O-])c1ccccc1 | O=C(OC[N+](=O)[O-])c1[c]cccc1 + [H] | 113.8 |

| substituent | molecule | product | bond dissociation enthalpy (kcal/mol) |
| --- | --- | --- | --- |
| carbamoyl | CC(C)COCC(N)=O | CC(C)[CH]OCC(N)=O + [H] | 96.3 |
| propargyl | C#CCCOCC(C)C | C#CCCO[CH]C(C)C + [H] | 95.9 |
| formyl | CC(C)COCC=O | CC(C)[CH]OCC=O + [H] | 95.6 |
| cyclopropyl | CC(C)COCC1CC1 | CC(C)[CH]OCC1CC1 + [H] | 95.5 |
| nitro | CC(C)COC[N+](=O)[O-] | CC(C)[CH]OC[N+](=O)[O-] + [H] | 98.1 |
| methoxy | COCOCC(C)C | COCO[CH]C(C)C + [H] | 96.2 |
| 4-nitrophenyl | CC(C)COCc1ccc([N+](=O)[O-])cc1 | CC(C)[CH]OCc1ccc([N+](=O)[O-])cc1 + [H] | 96.1 |
| cyano | CC(C)COCC#N | CC(C)[CH]OCC#N + [H] | 96.9 |
| aminomethyl | CC(C)COCCN | CC(C)[CH]OCCN + [H] | 95.7 |
| allyl | C=CCCOCC(C)C | C=CCCO[CH]C(C)C + [H] | 95.6 |
| benzyl | CC(C)COCCc1ccccc1 | CC(C)[CH]OCCc1ccccc1 + [H] | 95.7 |
| methyl | CCOCC(C)C | CCO[CH]C(C)C + [H] | 95.4 |

Condensation of the acid with methylamine with CN:

| substituent | molecule | product | reaction enthalpy (kcal/mol) |
| --- | --- | --- | --- |
| vinyl | C=CC(Cc1ccc(Cl)cc1)C(=O)O | C=CC(Cc1ccc(Cl)cc1)C(=O)NC + O | -8.3 |
| methylthio | CSC(Cc1ccc(Cl)cc1)C(=O)O | CNC(=O)C(Cc1ccc(Cl)cc1)SC + O | -9.3 |
| difluoromethyl | O=C(O)C(Cc1ccc(Cl)cc1)C(F)F | CNC(=O)C(Cc1ccc(Cl)cc1)C(F)F + O | -9.4 |
| amino | NC(Cc1ccc(Cl)cc1)C(=O)O | CNC(=O)C(N)Cc1ccc(Cl)cc1 + O | -9.3 |
| dihydroxyboryl | O=C(O)C(Cc1ccc(Cl)cc1)B(O)O | CNC(=O)C(Cc1ccc(Cl)cc1)B(O)O + O | -9.6 |
| acetoxy | CC(=O)OC(Cc1ccc(Cl)cc1)C(=O)O | CNC(=O)C(Cc1ccc(Cl)cc1)OC(C)=O + O | -9.2 |
| H | O=C(O)CCc1ccc(Cl)cc1 | CNC(=O)CCc1ccc(Cl)cc1 + O | -7.2 |